## Bond dissociation enthalpy by substituent, computed (gas phase, 298.15 K, machine-learned potential, ±0.6 kcal/mol)

| substituent | molecule | product | bond dissociation enthalpy (kcal/mol) |
| --- | --- | --- | --- |
| cyclopropyl | N#CCNS(=O)(=O)c1cccc(C2CC2)c1 | N#CC[NH] + O=[S](=O)c1cccc(C2CC2)c1 | 73.7 |
| dimethylamino | CN(C)c1cccc(S(=O)(=O)NCC#N)c1 | CN(C)c1cccc([S](=O)=O)c1 + N#CC[NH] | 73.7 |
| methoxy | COc1cccc(S(=O)(=O)NCC#N)c1 | COc1cccc([S](=O)=O)c1 + N#CC[NH] | 73.8 |
| hydroxy | N#CCNS(=O)(=O)c1cccc(O)c1 | N#CC[NH] + O=[S](=O)c1cccc(O)c1 | 73.9 |
| H | N#CCNS(=O)(=O)c1ccccc1 | N#CC[NH] + O=[S](=O)c1ccccc1 | 73.9 |
| amino | N#CCNS(=O)(=O)c1cccc(N)c1 | N#CC[NH] + Nc1cccc([S](=O)=O)c1 | 73.9 |
| vinyl | C=Cc1cccc(S(=O)(=O)NCC#N)c1 | C=Cc1cccc([S](=O)=O)c1 + N#CC[NH] | 73.9 |
| mercapto | N#CCNS(=O)(=O)c1cccc(S)c1 | N#CC[NH] + O=[S](=O)c1cccc(S)c1 | 73.9 |
| methylthio | CSc1cccc(S(=O)(=O)NCC#N)c1 | CSc1cccc([S](=O)=O)c1 + N#CC[NH] | 73.9 |
| ethynyl | C#Cc1cccc(S(=O)(=O)NCC#N)c1 | C#Cc1cccc([S](=O)=O)c1 + N#CC[NH] | 74.1 |
| formyl | N#CCNS(=O)(=O)c1cccc(C=O)c1 | N#CC[NH] + O=Cc1cccc([S](=O)=O)c1 | 74.1 |
| methoxycarbonyl | COC(=O)c1cccc(S(=O)(=O)NCC#N)c1 | COC(=O)c1cccc([S](=O)=O)c1 + N#CC[NH] | 74.1 |
| methyl | Cc1cccc(S(=O)(=O)NCC#N)c1 | Cc1cccc([S](=O)=O)c1 + N#CC[NH] | 74.1 |
| fluoro | N#CCNS(=O)(=O)c1cccc(F)c1 | N#CC[NH] + O=[S](=O)c1cccc(F)c1 | 74.1 |
| carboxy | N#CCNS(=O)(=O)c1cccc(C(=O)O)c1 | N#CC[NH] + O=C(O)c1cccc([S](=O)=O)c1 | 74.2 |
| chloro | N#CCNS(=O)(=O)c1cccc(Cl)c1 | N#CC[NH] + O=[S](=O)c1cccc(Cl)c1 | 74.2 |
| bromo | N#CCNS(=O)(=O)c1cccc(Br)c1 | N#CC[NH] + O=[S](=O)c1cccc(Br)c1 | 74.2 |
| acetamido | CC(=O)Nc1cccc(S(=O)(=O)NCC#N)c1 | CC(=O)Nc1cccc([S](=O)=O)c1 + N#CC[NH] | 74.3 |
| isopropyl | CC(C)c1cccc(S(=O)(=O)NCC#N)c1 | CC(C)c1cccc([S](=O)=O)c1 + N#CC[NH] | 74.3 |
| ethyl | CCc1cccc(S(=O)(=O)NCC#N)c1 | CCc1cccc([S](=O)=O)c1 + N#CC[NH] | 74.4 |
| trifluoromethyl | N#CCNS(=O)(=O)c1cccc(C(F)(F)F)c1 | N#CC[NH] + O=[S](=O)c1cccc(C(F)(F)F)c1 | 74.4 |
| acetyl | CC(=O)c1cccc(S(=O)(=O)NCC#N)c1 | CC(=O)c1cccc([S](=O)=O)c1 + N#CC[NH] | 74.4 |
| tert-butyl | CC(C)(C)c1cccc(S(=O)(=O)NCC#N)c1 | CC(C)(C)c1cccc([S](=O)=O)c1 + N#CC[NH] | 74.5 |
| cyano | N#CCNS(=O)(=O)c1cccc(C#N)c1 | N#CC[NH] + N#Cc1cccc([S](=O)=O)c1 | 74.5 |
| nitro | N#CCNS(=O)(=O)c1cccc([N+](=O)[O-])c1 | N#CC[NH] + O=[N+]([O-])c1cccc([S](=O)=O)c1 | 74.7 |
| acetoxy | CC(=O)Oc1cccc(S(=O)(=O)NCC#N)c1 | CC(=O)Oc1cccc([S](=O)=O)c1 + N#CC[NH] | 74.8 |
| aminomethyl | N#CCNS(=O)(=O)c1cccc(CN)c1 | N#CC[NH] + NCc1cccc([S](=O)=O)c1 | 74.8 |
| carbamoyl | N#CCNS(=O)(=O)c1cccc(C(N)=O)c1 | N#CC[NH] + NC(=O)c1cccc([S](=O)=O)c1 | 75.6 |
| hydroxymethyl | N#CCNS(=O)(=O)c1cccc(CO)c1 | N#CC[NH] + O=[S](=O)c1cccc(CO)c1 | 75.6 |
| methylsulfonyl | CS(=O)(=O)c1cccc(S(=O)(=O)NCC#N)c1 | CS(=O)(=O)c1cccc([S](=O)=O)c1 + N#CC[NH] | 75.9 |